Relaxed molecules: calculated positions (Å); atoms in the order of the SMILES, hydrogens last

atom x y z
O1 0.531 -1.604 -2.984
C2 0.738 -1.879 -1.831
C3 0.755 -0.843 -0.727
C4 -0.297 0.227 -0.963
N5 -0.277 1.118 0.193
N6 -1.090 2.246 0.044
O7 -1.337 2.601 -1.094
O8 -1.443 2.806 1.066
C9 -0.439 0.444 1.478
C10 0.622 -0.633 1.577
O11 0.548 -1.533 0.486
H12 0.942 -2.908 -1.494
H13 1.748 -0.372 -0.720
H14 -1.281 -0.237 -1.082
H15 -0.060 0.784 -1.862
H16 -0.311 1.170 2.273
H17 -1.437 0.002 1.555
H18 0.471 -1.219 2.479
H19 1.615 -0.172 1.607

Bonds of each atom but hydrogen, with their lengths:
O1: C2 1.203
C2: O1 1.203, C3 1.514, H12 1.102
C3: C2 1.514, C4 1.519, O11 1.411, H13 1.099
C4: C3 1.519, N5 1.460, H14 1.094, H15 1.084
N5: C4 1.460, N6 1.398, C9 1.460
N6: N5 1.398, O7 1.217, O8 1.218
O7: N6 1.217
O8: N6 1.218
C9: N5 1.460, C10 1.515, H16 1.084, H17 1.094
C10: C9 1.515, O11 1.416, H18 1.086, H19 1.095
O11: C3 1.411, C10 1.416

Double bonds: O1=C2, N6=O7

SMILES: O=C[C@H]1CN([N+](=O)[O-])CCO1


atom x y z
C1 -2.592 -2.907 0.948
C2 -1.928 -2.414 -0.091
C3 -1.115 -1.169 0.000
O4 -1.505 -0.315 -1.001
C5 -0.938 0.999 -0.919
C6 0.373 1.073 -1.639
C7 1.450 1.780 -1.267
B8 1.626 2.628 0.028
O9 0.556 2.969 0.803
O10 2.855 3.072 0.435
O11 0.289 -1.511 -0.220
C12 1.081 -1.465 0.853
F13 2.308 -1.794 0.486
F14 0.693 -2.303 1.823
F15 1.128 -0.245 1.412
H16 -3.175 -3.813 0.864
H17 -2.565 -2.420 1.915
H18 -1.940 -2.892 -1.061
H19 -1.193 -0.701 0.984
H20 -0.853 1.313 0.119
H21 -1.661 1.646 -1.416
H22 0.399 0.493 -2.557
H23 2.301 1.719 -1.941
H24 0.835 3.472 1.571
H25 3.570 2.782 -0.131

Bonds of each atom but hydrogen, with their lengths:
C1: C2 1.328, H16 1.081, H17 1.083
C2: C1 1.328, C3 1.490, H18 1.081
C3: C2 1.490, O4 1.372, O11 1.462, H19 1.092
O4: C3 1.372, C5 1.433
C5: O4 1.433, C6 1.498, H20 1.088, H21 1.090
C6: C5 1.498, C7 1.341, H22 1.086
C7: C6 1.341, B8 1.558, H23 1.087
B8: C7 1.558, O9 1.364, O10 1.369
O9: B8 1.364, H24 0.960
O10: B8 1.369, H25 0.957
O11: C3 1.462, C12 1.334
C12: O11 1.334, F13 1.322, F14 1.339, F15 1.343
F13: C12 1.322
F14: C12 1.339
F15: C12 1.343

Double bonds: C1=C2, C6=C7

SMILES: C=C[C@H](OC/C=C\B(O)O)OC(F)(F)F